Geometry and vibrations, computed (isolated molecules, Å, at the energy minimum)

**CC#C[C@H]1N[C@H]1c1ccncc1, C10H10N2**

22
CC#C[C@H]1N[C@H]1c1ccncc1 C10H10N2
H -4.0898 -1.0887 -0.1083
H 0.2850 -2.6819 1.6955
C 1.5324 1.5140 1.2049
C -3.2988 -1.1025 -0.8556
C 1.4052 -0.9434 0.9186
H -3.2579 -0.1206 -1.3239
H -3.5605 -1.8356 -1.6161
C 0.3178 -1.9764 0.8765
C -2.0172 -1.4268 -0.2387
H 1.2941 -1.8437 -0.9083
N 1.5254 -2.1110 0.0430
C 1.2028 0.4279 0.3969
C -0.9524 -1.6767 0.2717
H 1.9359 1.3582 2.1963
H 0.1606 2.2740 -2.2382
N 0.8568 3.0840 -0.4836
H 2.0644 -0.9914 1.7757
C 0.6992 0.7131 -0.8701
H 1.5926 3.6547 1.3485
C 0.5489 2.0391 -1.2554
H 0.4143 -0.0701 -1.5579
C 1.3412 2.8039 0.7286

Vibrational wavenumbers, cm⁻¹: 22, 35, 60, 108, 138, 204, 255, 306, 346, 384, 389, 475, 502, 566, 630, 676, 726, 754, 790, 834, 846, 875, 900, 976, 1002, 1009, 1048, 1056, 1057, 1087, 1094, 1109, 1130, 1178, 1223, 1230, 1248, 1280, 1304, 1360, 1405, 1418, 1422, 1454, 1490, 1492, 1536, 1609, 1650, 2316, 3049, 3123, 3126, 3156, 3167, 3172, 3173, 3193, 3199, 3506
Zero-point energy: 111.3 kcal/mol
Entropy at 298.15 K (vibrations below 60 cm^-1 counted as 60): 439.1 J/(mol K)
Rotational constants (GHz): 1.341, 0.702, 0.524

**CS(=O)(=O)N1C[C@H](CO)CC1=O, C6H11NO4S**

23
CS(=O)(=O)N1C[C@H](CO)CC1=O C6H11NO4S
H -1.1316 -0.8663 -1.4055
S 1.2262 -1.5325 -0.3466
H 0.8348 1.0867 -1.5083
N -0.0045 -0.6789 0.3803
C 2.2311 -2.0381 0.9951
O 1.9697 -0.6324 -1.1775
C -1.0171 1.7656 -1.3547
H 3.0492 -2.5948 0.5434
O 1.2174 0.6398 1.8438
H -1.6807 1.0256 1.9430
H 2.5824 -1.1530 1.5143
H -0.7498 2.3459 1.2112
C -1.0245 1.2996 1.1151
O 0.3853 1.8986 -1.2452
H -1.3062 1.3549 -2.3269
C 0.2221 0.4467 1.1955
O 0.6031 -2.6687 -0.9429
C -1.2705 -0.5609 -0.3700
H -2.7123 1.0508 -0.2594
H -1.4147 2.7783 -1.2897
H -2.0176 -1.2135 0.0788
C -1.6303 0.9236 -0.2361
H 1.6386 -2.6768 1.6423

Vibrational wavenumbers, cm⁻¹: 45, 85, 106, 156, 168, 180, 222, 257, 284, 313, 340, 380, 436, 462, 514, 535, 555, 584, 616, 697, 784, 818, 826, 903, 951, 965, 996, 1006, 1014, 1015, 1077, 1112, 1149, 1190, 1192, 1212, 1228, 1257, 1292, 1336, 1360, 1365, 1377, 1384, 1409, 1424, 1452, 1463, 1471, 1509, 1534, 1808, 3018, 3062, 3066, 3069, 3085, 3092, 3120, 3147, 3175, 3197, 3750
Zero-point energy: 115.2 kcal/mol
Entropy at 298.15 K (vibrations below 60 cm^-1 counted as 60): 445.3 J/(mol K)
Rotational constants (GHz): 1.382, 0.725, 0.657